Proton affinities, calculated (isolated molecules, 298.15 K, machine-learned potential, ±1.9 kJ/mol)

CC(=O)OCC[N+](=O)[O-]

ion formed,atom,proton affinity (kJ/mol)
CC(=[OH+])OCC[N+](=O)[O-],O,820.6

CC(C)(C)CCC#N

ion formed,atom,proton affinity (kJ/mol)
CC(C)(C)CCC#[NH+],N,808.3

CC(C)(C)CCC(=O)O

ion formed,atom,proton affinity (kJ/mol)
CC(C)(C)CCC(O)=[OH+],O,815.6

CC(C)(C)CCCN

ion formed,atom,proton affinity (kJ/mol)
CC(C)(C)CCC[NH3+],N,926.5

CC(C)(C)CCCO

ion formed,atom,proton affinity (kJ/mol)
CC(C)(C)CCC[OH2+],O,796.6

CC(C)(C)CCN

ion formed,atom,proton affinity (kJ/mol)
CC(C)(C)CC[NH3+],N,927.6

CC(C)CCC(N)=O

ion formed,atom,proton affinity (kJ/mol)
CC(C)CCC(N)=[OH+],O,886.5

CC(C)CCC=O

ion formed,atom,proton affinity (kJ/mol)
CC(C)CCC=[OH+],O,799.8

CC(C)CCCO

ion formed,atom,proton affinity (kJ/mol)
CC(C)CCC[OH2+],O,800.1